**Electron affinities of radicals (calculated, isolated molecules, 298.15 K, ±0.02 eV)**

| radical | anion | electron affinity (eV) |
| --- | --- | --- |
| C#CC[CH]C(=O)Oc1ccccc1 | C#CC[CH-]C(=O)Oc1ccccc1 | 2.238 |
| [NH]c1ccc(-c2cc(=O)c3ccccc3o2)cc1 | [NH-]c1ccc(-c2cc(=O)c3ccccc3o2)cc1 | 2.592 |
| CC[N]C(=O)c1cccc(Cc2ccccc2)c1 | CC[N-]C(=O)c1cccc(Cc2ccccc2)c1 | 2.948 |
| [C]#CCCC(=O)Oc1ccccc1 | [C-]#CCCC(=O)Oc1ccccc1 | 3.236 |
| CC(C)(C([O])=O)c1ccccc1 | CC(C)(C(=O)[O-])c1ccccc1 | 3.581 |